Enthalpies of isomers (calculated, gas phase, 298.15 K, ±0.014 eV)

**C13H24N4O2S2**

| isomer | enthalpy above the lowest of these (eV) |
| --- | --- |
| CC(C)(C)[C@H]1CCC[C@@H]1N(CN)c1sncc1S(N)(=O)=O | 0.000 |
| CC(C)(C)[C@H]1CCC[C@H]1N(CN)c1sncc1S(N)(=O)=O | 0.253 |

**C6H7BrO**

| isomer | enthalpy above the lowest of these (eV) |
| --- | --- |
| C[C@H](Br)c1ccco1 | 0.000 |
| BrCCc1ccco1 | 0.043 |
| C=C[C@H](C=O)/C=C\Br | 1.082 |
| CC#CCC(=O)CBr | 1.200 |
| CC(=O)CC#CCBr | 1.214 |
| C#CCCC(=O)CBr | 1.332 |
| CC#CC[C@H](Br)C=O | 1.359 |
| C#C[C@H](Br)CCC=O | 1.507 |
| CC#C/C=C\[C@H](O)Br | 1.553 |
| C#CC/C=C/OCBr | 2.277 |
| CC#CCO/C=C/Br | 2.308 |
| C#CCCO/C=C/Br | 2.348 |

**C14H24ClN3O4SSi**

| isomer | enthalpy above the lowest of these (eV) |
| --- | --- |
| C[Si](C)(c1onnc1CN)[C@H](O)CS[C@]1(C=O)CCCCO[C@H]1Cl | 0.000 |
| C[Si](C)(c1onnc1CN)[C@H](O)CS[C@]1(C=O)CCCCO[C@@H]1Cl | 0.102 |
| C[Si](C)(c1onnc1CN)[C@H](O)CS[C@@]1(C=O)CCCCO[C@@H]1Cl | 0.114 |
| C[Si](C)(c1onnc1CN)[C@H](O)CS[C@@]1(C=O)CCCCO[C@H]1Cl | 0.161 |

**C5H10N3O3P**

| isomer | enthalpy above the lowest of these (eV) |
| --- | --- |
| C[P@](CC(N)=O)[C@]1([N+](=O)[O-])CN1 | 0.000 |
| C[P@](CC(N)=O)[C@@]1([N+](=O)[O-])CN1 | 0.001 |